**Computed electron affinities of radicals (gas phase, 298.15 K, from a machine-learned potential, ±0.02 eV)**

{"radical": "NCOC(=O)[C](O)Cc1ccccc1", "anion": "NCOC(=O)[C-](O)Cc1ccccc1", "electron_affinity_ev": 1.267}
{"radical": "[NH]CCOC(=O)C(O)S", "anion": "[NH-]CCOC(=O)C(O)S", "electron_affinity_ev": 1.302}
{"radical": "[NH]CCOC(=O)C(O)c1ccccc1", "anion": "[NH-]CCOC(=O)C(O)c1ccccc1", "electron_affinity_ev": 1.406}
{"radical": "NCOC(=O)[C](O)CN", "anion": "NCOC(=O)[C-](O)CN", "electron_affinity_ev": 1.459}
{"radical": "NCOC(=O)[C](O)CO", "anion": "NCOC(=O)[C-](O)CO", "electron_affinity_ev": 1.556}
{"radical": "NCCOC(=O)[C](O)S", "anion": "NCCOC(=O)[C-](O)S", "electron_affinity_ev": 1.582}
{"radical": "NCOC(=O)[C](O)c1ccccc1", "anion": "NCOC(=O)[C-](O)c1ccccc1", "electron_affinity_ev": 1.633}
{"radical": "NCCOC(=O)[C](O)c1ccccc1", "anion": "NCCOC(=O)[C-](O)c1ccccc1", "electron_affinity_ev": 1.735}
{"radical": "NCOC(=O)[C](O)C(F)(F)F", "anion": "NCOC(=O)[C-](O)C(F)(F)F", "electron_affinity_ev": 2.069}
{"radical": "NCOC(=O)[C](O)C(=O)O", "anion": "NCOC(=O)[C-](O)C(=O)O", "electron_affinity_ev": 2.438}
{"radical": "NCOC(=O)C([O])CN", "anion": "NCOC(=O)C([O-])CN", "electron_affinity_ev": 2.523}
{"radical": "O=C(O)[C](O)C(=O)OCCc1ccccc1", "anion": "O=C(O)[C-](O)C(=O)OCCc1ccccc1", "electron_affinity_ev": 2.558}
{"radical": "NCOC(=O)C([O])Cc1ccccc1", "anion": "NCOC(=O)C([O-])Cc1ccccc1", "electron_affinity_ev": 2.642}
{"radical": "NCOC(=O)C([O])c1ccccc1", "anion": "NCOC(=O)C([O-])c1ccccc1", "electron_affinity_ev": 2.712}
{"radical": "NCOC(=O)C(O)C[O]", "anion": "NCOC(=O)C(O)C[O-]", "electron_affinity_ev": 2.725}
{"radical": "NCCOC(=O)C([O])c1ccccc1", "anion": "NCCOC(=O)C([O-])c1ccccc1", "electron_affinity_ev": 2.731}
{"radical": "O=C(O)[C](O)C(=O)OCCl", "anion": "O=C(O)[C-](O)C(=O)OCCl", "electron_affinity_ev": 2.785}
{"radical": "O=C(O)[C](O)C(=O)OCBr", "anion": "O=C(O)[C-](O)C(=O)OCBr", "electron_affinity_ev": 2.831}
{"radical": "NCOC(=O)C([O])CO", "anion": "NCOC(=O)C([O-])CO", "electron_affinity_ev": 2.925}
{"radical": "NCCOC(=O)C(O)[S]", "anion": "NCCOC(=O)C(O)[S-]", "electron_affinity_ev": 2.967}
{"radical": "NCOC(=O)C([O])C(F)(F)F", "anion": "NCOC(=O)C([O-])C(F)(F)F", "electron_affinity_ev": 3.183}
{"radical": "NCOC(=O)C(O)C([O])=O", "anion": "NCOC(=O)C(O)C(=O)[O-]", "electron_affinity_ev": 4.235}
{"radical": "[O]C(=O)C(O)C(=O)OCCc1ccccc1", "anion": "O=C([O-])C(O)C(=O)OCCc1ccccc1", "electron_affinity_ev": 4.262}
{"radical": "[O]C(=O)C(O)C(=O)OCBr", "anion": "O=C([O-])C(O)C(=O)OCBr", "electron_affinity_ev": 4.419}
{"radical": "[O]C(=O)C(O)C(=O)OCCl", "anion": "O=C([O-])C(O)C(=O)OCCl", "electron_affinity_ev": 4.471}